**Calculated geometry (gas phase, Å, at the energy minimum)**

CN(C)C[C@@H](CCS)Cc1ccccc1, C13H21NS:

Rotational constants (GHz): 0.688, 0.336, 0.252

36
CN(C)C[C@@H](CCS)Cc1ccccc1 C13H21NS
H 2.933 -0.160 1.144
H 1.529 -3.360 -0.062
H 0.356 2.386 -1.626
H -0.958 -0.843 2.004
H 0.544 1.363 -3.820
C -3.590 1.557 0.520
C 0.822 -0.808 -0.409
H 3.203 0.359 -2.209
C 0.992 0.850 -2.970
H -5.058 0.153 1.219
H 1.934 1.027 -0.346
C 1.018 -2.858 0.775
H 0.709 0.944 1.733
H 1.393 -1.195 -1.272
H -0.751 1.026 -1.758
H -3.370 -1.384 2.179
H 3.053 -1.747 1.896
C -1.701 -0.174 1.588
C 0.887 0.716 -0.395
H -1.920 2.777 -0.045
S 2.757 1.265 -3.086
C 0.197 1.313 0.845
C -4.005 0.386 1.145
H -0.055 -3.016 0.664
H 0.873 -0.217 -3.147
C -3.056 -0.477 1.682
H -4.321 2.240 0.108
H 0.328 2.397 0.814
H 3.312 -1.581 0.148
C -2.235 1.858 0.432
C 2.721 -1.218 1.005
H -0.218 -1.113 -0.554
H 1.343 -3.324 1.704
C 0.307 1.296 -1.684
C -1.271 0.996 0.958
N 1.298 -1.434 0.817

CC(C)c1nnc2c(n1)SCN2C(=O)Nc1cccc2nc[nH]c12, C15H15N7OS:

Rotational constants (GHz): 0.484, 0.109, 0.091

39
CC(C)c1nnc2c(n1)SCN2C(=O)Nc1cccc2nc[nH]c12 C15H15N7OS
C 2.040 2.273 4.781
H -1.931 1.028 6.520
N -0.012 0.313 1.594
N -0.897 -1.348 -3.217
H -0.447 1.201 -5.286
C 2.585 2.098 3.523
C -1.381 -1.431 -2.018
N 0.004 1.804 6.163
H 2.568 2.792 5.568
H 0.465 0.448 0.703
H 1.981 -2.294 -4.557
N 0.833 0.047 -2.335
C -0.766 -0.768 -0.922
C -1.094 -0.483 1.553
C 1.252 -1.826 -5.217
N -1.418 -0.967 0.275
C 0.765 1.754 5.007
O -1.814 -0.821 2.484
H 1.699 -1.726 -6.205
N 0.311 -0.049 -1.081
H 2.337 1.313 1.536
C 1.883 1.429 2.512
H 1.710 0.179 -4.583
H -1.819 0.144 4.108
H 0.386 -2.482 -5.296
H -1.061 -0.394 -5.738
H 0.285 0.322 -6.631
C 0.609 0.911 2.715
C -2.601 -1.823 0.201
H -2.475 -2.706 0.821
C 0.831 -0.455 -4.694
S -2.796 -2.320 -1.547
C 0.058 1.080 3.990
N -1.144 0.742 4.562
H 3.570 2.481 3.302
C -0.161 0.212 -5.643
C -1.104 1.186 5.848
C 0.234 -0.580 -3.322
H -3.485 -1.282 0.527

CC(C)C1=NOCC1, C6H11NO:

Rotational constants (GHz): 4.076, 1.318, 1.293

19
CC(C)C1=NOCC1 C6H11NO
C 0.428 0.159 1.136
H 1.960 -1.090 2.010
H -0.435 -0.880 2.823
C 0.016 0.655 -0.214
H 0.694 1.040 1.720
H -1.026 -1.449 1.265
O -0.409 2.101 -1.808
C -0.731 -0.560 1.825
H -1.010 -1.015 -1.163
H 1.413 -1.641 0.430
H -0.691 0.778 -3.345
H 2.483 -0.240 0.553
H -2.033 0.882 -2.177
N -0.019 1.907 -0.471
C 1.646 -0.755 1.022
C -0.947 0.858 -2.293
C -0.326 -0.204 -1.403
H 0.585 -0.635 -1.824
H -1.598 0.091 1.915

C=C[C@@H](F)OC/C=C/C1CCC1, C10H15FO:

Rotational constants (GHz): 1.956, 0.342, 0.330

27
C=C[C@@H](F)OC/C=C/C1CCC1 C10H15FO
H 2.533 -0.079 0.376
H 1.687 -2.532 -4.793
C 1.531 -2.445 -2.703
H -0.911 1.622 3.236
C -1.306 1.168 1.137
H 2.064 -0.894 -4.012
C -2.944 1.220 2.540
H -1.885 -0.660 2.184
H -3.292 0.915 3.523
H 2.803 1.246 -0.764
H 0.647 -1.563 -0.944
C -1.588 1.950 2.446
C 1.772 -1.927 -3.903
C 2.139 0.424 -0.507
F 2.386 -2.416 -0.525
H 1.240 -3.480 -2.582
C 0.075 0.697 0.864
O 2.213 -0.455 -1.639
H 0.279 1.456 -1.081
H -1.580 3.036 2.396
H 0.559 0.137 1.662
C -2.362 0.135 1.609
H -3.006 -0.307 0.853
C 0.748 0.911 -0.268
H -3.732 1.784 2.042
C 1.621 -1.672 -1.430
H -1.690 1.727 0.282

C=Cc1cc(/C=N\O)ccc1NN, C9H11N3O:

Rotational constants (GHz): 1.312, 0.517, 0.375

24
C=Cc1cc(/C=N\O)ccc1NN C9H11N3O
N 3.294 -0.834 1.703
H -1.396 0.244 -1.494
C -1.539 0.362 0.649
H 1.783 -1.432 -1.908
H -3.292 0.873 1.810
H 3.095 -1.614 2.314
H 0.298 1.016 -2.997
N 2.470 -0.932 0.567
C 0.485 -0.290 1.827
C -0.835 0.134 1.834
C 1.115 -0.577 -1.878
H 3.095 0.022 2.213
O -3.384 1.108 -1.381
C -0.873 0.123 -0.562
C -2.923 0.810 0.792
H 1.427 -0.128 -3.912
C 0.449 -0.305 -0.594
H 0.995 -0.456 2.764
N -3.821 1.166 -0.051
C 1.147 -0.502 0.617
H 2.969 -0.630 -0.252
H -1.330 0.293 2.783
C 0.936 0.143 -2.989
H -4.163 1.404 -1.855

OC/C=N\Cc1ccncc1, C8H10N2O:

Rotational constants (GHz): 2.055, 0.610, 0.573

21
OC/C=N\Cc1ccncc1 C8H10N2O
H -0.448 -1.694 1.596
H 2.267 0.905 -0.465
C 1.801 0.530 0.437
N 1.607 0.678 2.828
C 0.485 -1.126 -0.936
H -3.089 1.622 -1.110
N -0.917 -1.541 -0.955
H 0.737 -0.441 -1.749
C -1.768 -0.687 -1.354
C 0.858 -0.490 0.380
C 2.139 1.075 1.671
H 2.869 1.872 1.732
H 0.274 -0.614 3.707
C 0.295 -0.911 1.582
H -2.815 -0.988 -1.370
H -1.026 0.722 -2.787
O -2.715 1.452 -1.976
H 1.089 -2.024 -1.074
C -1.510 0.731 -1.809
C 0.700 -0.302 2.763
H -0.834 1.233 -1.112